Conformers (computed, isolated molecules, atoms numbered as in the SMILES, hydrogens last, ±0.004 eV):

O=C[C@@H](/C=C/C1CCC1)Oc1ccccc1

conformer: shape | ΔE (eV)
1: O1-C2-C3-C4 76°; C2-C3-C4-C5 114°; C4-C5-C6-C7 -125°; C2-C3-O10-C11 160°; C3-O10-C11-C12 6° | 0.000
2: O1-C2-C3-C4 87°; C2-C3-C4-C5 112°; C4-C5-C6-C7 -128°; C2-C3-O10-C11 69°; C3-O10-C11-C12 1° | 0.002
3: O1-C2-C3-C4 98°; C2-C3-C4-C5 -109°; C4-C5-C6-C7 129°; C2-C3-O10-C11 71°; C3-O10-C11-C12 0° | 0.033
4: O1-C2-C3-C4 78°; C2-C3-C4-C5 -105°; C4-C5-C6-C7 126°; C2-C3-O10-C11 167°; C3-O10-C11-C12 178° | 0.048

C=C[C@@H](S/C=C/OC(F)(F)F)C1CCC1

1: C1-C2-C3-S4 114°; C2-C3-S4-C5 -64°; C3-S4-C5-C6 -128°; C5-C6-O7-C8 -169°; C6-O7-C8-F9 179° | 0.000
2: C1-C2-C3-S4 -112°; C2-C3-S4-C5 70°; C3-S4-C5-C6 -100°; C5-C6-O7-C8 -174°; C6-O7-C8-F9 -179° | 0.038
3: C1-C2-C3-S4 114°; C2-C3-S4-C5 -63°; C3-S4-C5-C6 -128°; C5-C6-O7-C8 -167°; C6-O7-C8-F9 179° | 0.048
4: C1-C2-C3-S4 113°; C2-C3-S4-C5 -63°; C3-S4-C5-C6 -126°; C5-C6-O7-C8 -161°; C6-O7-C8-F9 60° | 0.049
5: C1-C2-C3-S4 118°; C2-C3-S4-C5 70°; C3-S4-C5-C6 -114°; C5-C6-O7-C8 -2°; C6-O7-C8-F9 62° | 0.095

CN(C[SiH3])C(=O)CC(F)F

1: C1-N2-C3-Si4 -88°; C1-N2-C5-O6 174°; N2-C5-C7-C8 101°; C5-C7-C8-F9 175° | 0.000
2: C1-N2-C3-Si4 91°; C1-N2-C5-O6 -178°; N2-C5-C7-C8 166°; C5-C7-C8-F9 169° | 0.005
3: C1-N2-C3-Si4 83°; C1-N2-C5-O6 180°; N2-C5-C7-C8 101°; C5-C7-C8-F9 173° | 0.022
4: C1-N2-C3-Si4 92°; C1-N2-C5-O6 1°; N2-C5-C7-C8 -107°; C5-C7-C8-F9 68° | 0.022